Relaxed molecules: computed positions (bohr); atoms in no particular order

30
C15H12ClFO
C 0.973 -2.217 1.273
C 7.894 -0.438 0.973
Cl -7.678 6.245 -6.551
H -3.102 -0.972 -3.308
H 0.422 1.716 1.801
H -3.886 -2.149 1.410
H -3.227 -0.233 5.375
C 7.496 -4.995 0.908
H 8.391 -6.827 0.833
H -7.739 6.854 -1.226
H -0.004 -4.016 1.101
C -3.256 -0.200 1.713
C 5.286 -0.217 1.091
H -5.945 4.196 2.207
C -6.416 4.404 -4.157
F 11.477 -3.047 0.774
O -4.127 0.686 4.097
C -6.720 5.140 -1.661
C -4.406 1.442 -0.320
C 4.885 -4.737 1.026
C -0.426 -0.137 1.592
H 9.106 1.204 0.941
C -4.121 0.737 -2.843
C -5.120 2.205 -4.773
C 8.953 -2.831 0.888
C 3.738 -2.361 1.130
H -4.907 1.662 -6.729
H 4.454 1.646 1.138
H 3.714 -6.413 1.043
C -5.709 3.650 0.255

Bonds of each atom but hydrogen, with their lengths:
C1: H11 2.054, C21 2.527, C26 2.772
C2: C13 2.620, H22 2.041, C25 2.618
Cl3: C15 3.273
C8: H9 2.040, C20 2.626, C25 2.609
C12: H6 2.071, O17 2.688, C19 2.855, C21 2.833
C13: C2 2.620, C26 2.645, H28 2.041
C15: Cl3 3.273, C18 2.620, C24 2.626
F16: C25 2.536
O17: H7 1.813, C12 2.688
C18: H10 2.041, C15 2.620, C30 2.629
C19: C12 2.855, C23 2.635, C30 2.627
C20: C8 2.626, C26 2.640, H29 2.045
C21: C1 2.527, H5 2.049, C12 2.833
C23: H4 2.043, C19 2.635, C24 2.623
C24: C15 2.626, C23 2.623, H27 2.041
C25: C2 2.618, C8 2.609, F16 2.536
C26: C1 2.772, C13 2.645, C20 2.640
C30: H14 2.041, C18 2.629, C19 2.627

Double bond: C1=C21
Aromatic bonds: C2:C13, C2:C25, C8:C20, C8:C25, C13:C26, C15:C18, C15:C24, C18:C30, C19:C23, C19:C30, C20:C26, C23:C24

SMILES: O[C@H](/C=C/c1ccc(F)cc1)c1ccc(Cl)cc1

Atoms in the order of the SMILES: O17, C12, C21, C1, C26, C20, C8, C25, F16, C2, C13, C19, C23, C24, C15, Cl3, C18, C30


27
C9H15NO2
H -0.695 -3.249 6.086
H -2.183 1.377 1.244
C 1.590 -5.309 2.212
H 1.227 -6.154 0.368
O 1.339 -2.307 -1.781
H 1.854 -1.125 5.638
H 0.791 -6.556 3.650
C -0.300 1.308 0.394
H 0.012 6.869 -2.233
C -1.353 5.332 -2.287
N 0.407 -2.865 2.345
C 0.071 -1.797 4.848
H 1.502 2.462 -3.041
H -1.911 0.455 -5.504
O 5.573 -3.310 3.066
C -2.586 4.653 -4.845
C -2.407 1.844 -4.076
H -1.323 5.076 -6.412
H 5.399 -7.049 2.402
C 4.422 -5.214 2.586
H -1.269 -0.246 4.794
C 0.566 -1.415 0.201
H -4.444 5.430 -5.251
H 0.966 2.304 1.689
C -0.349 2.596 -2.151
H -4.121 1.233 -3.102
H -2.787 5.658 -0.840

Bonds of each atom but hydrogen, with their lengths:
C3: H4 2.061, H7 2.064, N11 2.719, C20 2.858
O5: C22 2.307
C8: H2 2.067, C22 2.864, H24 2.067, C25 2.853
C10: H9 2.056, C16 2.920, C25 2.918, H27 2.063
N11: C3 2.719, C12 2.742, C22 2.593
C12: H1 2.056, H6 2.063, N11 2.742, H21 2.050
O15: C20 2.276
C16: C10 2.920, C17 2.918, H18 2.057, H23 2.054
C17: H14 2.053, C16 2.918, C25 2.917, H26 2.064
C20: C3 2.858, O15 2.276, H19 2.087
C22: O5 2.307, C8 2.864, N11 2.593
C25: C8 2.853, C10 2.918, H13 2.058, C17 2.917

Double bonds: O5=C22, O15=C20

SMILES: CN(CC=O)C(=O)CC1CCC1

Atoms in the order of the SMILES: C12, N11, C3, C20, O15, C22, O5, C8, C25, C10, C16, C17